# Conformers (calculated, isolated molecules, atoms numbered as in the SMILES, hydrogens last, ±0.1 kcal/mol)

## C#CCCCP(C)C

conformer: shape, relative energy (kcal/mol)
- 1: C2-C3-C4-C5 -63°; C3-C4-C5-P6 -179°; C4-C5-P6-C7 -77°, 0.00
- 2: C2-C3-C4-C5 62°; C3-C4-C5-P6 -179°; C4-C5-P6-C7 -75°, 0.06
- 3: C2-C3-C4-C5 -63°; C3-C4-C5-P6 -68°; C4-C5-P6-C7 -80°, 0.21
- 4: C2-C3-C4-C5 -180°; C3-C4-C5-P6 178°; C4-C5-P6-C7 176°, 0.28
- 5: C2-C3-C4-C5 -179°; C3-C4-C5-P6 -66°; C4-C5-P6-C7 -76°, 0.53

## C[Si](C)(C)N(N)c1cnc(NC(=O)c2ncns2)cn1

- 1: C1-Si2-N5-N6 120°; Si2-N5-N6-H30 -58°; Si2-N5-C7-C8 -180°; N9-C10-N11-C12 -179°; C10-N11-C12-O13 0°, 0.00
- 2: C1-Si2-N5-N6 4°; Si2-N5-N6-H30 -121°; Si2-N5-C7-C8 180°; N9-C10-N11-C12 -180°; C10-N11-C12-O13 0°, 0.93
- 3: C1-Si2-N5-N6 177°; Si2-N5-N6-H30 -120°; Si2-N5-C7-C8 -22°; N9-C10-N11-C12 180°; C10-N11-C12-O13 0°, 1.13
- 4: C1-Si2-N5-N6 -3°; Si2-N5-N6-H30 -124°; Si2-N5-C7-C8 4°; N9-C10-N11-C12 -179°; C10-N11-C12-O13 0°, 1.70

## NC(=O)[C@H]1C[C@H]2C[C@H]2[C@H]1Oc1cnncn1

- 1: H17-N1-C2-O3 -175°; N1-C2-C4-C5 150°; C8-C9-O10-C11 -156°; C9-O10-C11-C12 174°, 0.00
- 2: H17-N1-C2-O3 -169°; N1-C2-C4-C5 171°; C8-C9-O10-C11 -71°; C9-O10-C11-C12 175°, 3.07
- 3: H17-N1-C2-O3 174°; N1-C2-C4-C5 4°; C8-C9-O10-C11 -74°; C9-O10-C11-C12 179°, 3.24
- 4: H17-N1-C2-O3 -163°; N1-C2-C4-C5 -179°; C8-C9-O10-C11 -130°; C9-O10-C11-C12 173°, 3.39

## FC(F)(F)O/C=C\c1ccc(C(F)(F)F)cc1

- 1: F1-C2-O5-C6 60°; C2-O5-C6-C7 -179°; C6-C7-C8-C9 -179°; C10-C11-C12-F13 -109°, 0.00
- 2: F1-C2-O5-C6 -60°; C2-O5-C6-C7 -1°; C6-C7-C8-C9 93°; C10-C11-C12-F13 -152°, 7.63
- 3: F1-C2-O5-C6 179°; C2-O5-C6-C7 1°; C6-C7-C8-C9 -92°; C10-C11-C12-F13 -152°, 7.64